**Electron affinities of radicals (computed, isolated molecules, 298.15 K, ±0.02 eV)**

| radical | anion | electron affinity (eV) |
| --- | --- | --- |
| [NH]C(=O)c1ccc(CO)o1 | [NH-]C(=O)c1ccc(CO)o1 | 3.158 |
| NC(=O)c1ccc(C[O])o1 | NC(=O)c1ccc(C[O-])o1 | 2.518 |